# Geometry and vibrations, calculated (gas phase, Å, at the energy minimum)

## C[C@@H](c1ccc(F)cn1)[C@@H]1COCC[C@@H]1OC(F)(F)F, C13H15F4NO2

35
C[C@@H](c1ccc(F)cn1)[C@@H]1COCC[C@@H]1OC(F)(F)F C13H15F4NO2
C -1.5594 -0.4545 -1.1756
F 1.8390 2.3842 3.3479
H 3.2684 1.0598 1.9259
F -0.0153 1.6431 4.1601
O 2.1085 -1.7381 0.4774
C -3.0706 -2.1481 -1.5364
O 0.6218 0.8640 2.2561
C 1.3271 0.9785 0.9876
H -3.8084 -2.8274 -1.1311
C -1.0805 1.9323 -0.6063
C -0.8997 0.4744 -0.1826
C 2.7859 -0.9934 1.4719
H 0.2916 -2.0249 -0.3373
C -1.8242 -1.3113 -3.4092
N -2.4745 -1.3015 -0.6931
H 3.8072 -1.3660 1.4932
C 0.5788 0.0951 -0.0065
H -0.7608 2.6179 0.1745
H -0.5096 2.1553 -1.5095
H 1.3030 2.0220 0.6761
H 2.3279 -1.1763 2.4501
F -0.0225 2.9851 2.4750
H -1.4124 0.3115 0.7657
H 0.2486 -1.5422 1.3637
C 0.7443 -1.3684 0.4016
C -1.2123 -0.4332 -2.5291
H 3.2811 0.6607 0.2071
H -1.5871 -1.3344 -4.4625
C -2.7661 -2.1746 -2.8840
C 0.6112 1.9438 3.0363
H 1.0908 0.2254 -0.9667
F -3.3917 -3.0479 -3.6847
H -2.1299 2.1349 -0.8148
H -0.4692 0.2634 -2.8910
C 2.7591 0.4905 1.1504

Vibrational wavenumbers, cm⁻¹: 19, 30, 32, 47, 79, 110, 127, 159, 176, 187, 207, 227, 268, 284, 322, 353, 382, 403, 414, 431, 458, 466, 493, 506, 530, 554, 576, 595, 630, 647, 671, 716, 757, 782, 827, 854, 857, 867, 893, 934, 939, 950, 970, 976, 1020, 1033, 1039, 1042, 1076, 1088, 1132, 1137, 1146, 1157, 1173, 1177, 1219, 1244, 1256, 1262, 1263, 1282, 1285, 1300, 1318, 1322, 1350, 1353, 1368, 1386, 1388, 1405, 1414, 1417, 1422, 1439, 1480, 1501, 1502, 1514, 1517, 1528, 1630, 1646, 3007, 3012, 3022, 3038, 3056, 3081, 3091, 3112, 3117, 3121, 3121, 3142, 3190, 3192, 3217
Zero-point energy: 720 kJ/mol
Entropy at 298.15 K (vibrations below 60 cm^-1 counted as 60): 565.4 J/(mol K)
Rotational constants (GHz): 0.673, 0.170, 0.153

## C[C@@H](c1ccc(F)cn1)[C@H]1COCC[C@@H]1OC(F)(F)F, C13H15F4NO2

35
C[C@@H](c1ccc(F)cn1)[C@H]1COCC[C@@H]1OC(F)(F)F C13H15F4NO2
H -2.1756 -2.7671 -0.8581
C -0.1701 -3.5072 -1.1278
H 3.1964 -0.5217 0.8820
C 1.5562 -2.0732 -0.4819
C -2.6227 -0.1544 0.7220
H 0.8574 -0.1281 1.5980
C 2.6726 0.3817 0.5748
H 1.6088 -2.5441 0.5116
C 1.1508 0.2030 0.5966
O -1.6597 -0.1906 -0.1957
O 1.1183 -3.0181 -1.4361
H -1.1303 4.1060 1.8801
F -3.4254 -1.2290 0.6891
N 0.6561 2.0590 -0.8768
H 0.6613 -0.3721 -1.4151
F -0.9743 5.2215 -0.4742
C -0.4865 4.0127 -0.1599
H 0.2662 3.6595 -2.1342
H 3.0022 0.6604 -0.4258
C -0.7554 -1.3228 -0.1273
H -0.1510 -4.0092 -0.1509
H -0.1887 1.8285 2.3647
C 0.1561 3.2674 -1.1321
F -2.1446 -0.0935 1.9778
C -0.0993 2.2666 1.3811
F -3.3631 0.9201 0.5161
C 0.6556 -0.8362 -0.4258
C -0.6256 3.5242 1.1231
C 0.5243 1.5591 0.3553
H -0.4105 -4.2480 -1.8864
H -1.2463 -1.9327 -2.1110
H 2.9587 1.1821 1.2562
H -0.7842 -1.7231 0.8906
C -1.1903 -2.3829 -1.1193
H 2.5626 -1.7980 -0.7809

Vibrational wavenumbers, cm⁻¹: 21, 42, 50, 63, 74, 89, 128, 157, 174, 201, 223, 249, 275, 308, 332, 345, 366, 387, 411, 423, 449, 469, 479, 497, 516, 551, 568, 592, 630, 645, 670, 685, 765, 781, 833, 853, 857, 879, 909, 932, 933, 940, 973, 996, 1023, 1040, 1051, 1072, 1082, 1115, 1133, 1135, 1143, 1162, 1175, 1201, 1204, 1228, 1250, 1258, 1264, 1281, 1299, 1311, 1319, 1326, 1337, 1351, 1366, 1382, 1385, 1406, 1409, 1424, 1429, 1433, 1492, 1500, 1506, 1511, 1518, 1524, 1633, 1646, 2956, 2978, 3023, 3036, 3040, 3060, 3066, 3116, 3117, 3120, 3126, 3140, 3188, 3198, 3217
Zero-point energy: 720 kJ/mol
Entropy at 298.15 K (vibrations below 60 cm^-1 counted as 60): 564.5 J/(mol K)
Rotational constants (GHz): 0.471, 0.265, 0.198

## C[C@@H](c1ccc(F)cn1)[C@H]1COCC[C@H]1OC(F)(F)F, C13H15F4NO2

35
C[C@@H](c1ccc(F)cn1)[C@H]1COCC[C@H]1OC(F)(F)F C13H15F4NO2
H -2.5658 1.0483 0.7906
N -0.9709 0.3055 -2.0682
C 0.4691 2.5370 -0.6231
C 0.9559 -1.0509 0.8236
F 0.1328 -3.7668 0.6425
C -2.4424 0.7240 -0.2331
C -0.4531 -2.7477 -0.0062
H 2.8048 1.5572 -0.3577
H -0.3904 3.2052 -0.6674
H -4.5394 0.2952 -0.5705
H 1.0676 -1.5626 2.9026
H 1.2311 -0.2211 -1.1405
C 2.4495 0.0414 2.4857
C 1.1775 0.1392 -0.1105
O -0.3746 -1.6026 0.6715
C 2.5466 0.7035 0.2611
F -1.7287 -3.0500 -0.1755
C -3.2997 -0.1089 -2.2688
H 1.6822 -1.8278 0.5745
F -4.3166 -0.5298 -3.0349
H 0.3017 -0.0099 2.5786
H 0.8503 2.4161 -1.6373
F 0.1295 -2.6873 -1.2093
C -3.5378 0.3077 -0.9741
H 2.5285 0.4351 3.4958
H 3.3119 -0.0685 0.1039
C -2.0185 -0.0987 -2.7877
H 3.2779 -0.6603 2.3236
C -1.1727 0.7028 -0.8090
C 0.0446 1.1824 -0.0497
H -1.8395 -0.4263 -3.8030
H -0.2504 1.3377 0.9892
H 1.2310 3.0074 -0.0052
O 2.5899 1.1413 1.6071
C 1.1184 -0.6677 2.2816

Vibrational wavenumbers, cm⁻¹: 13, 30, 46, 52, 56, 98, 116, 158, 163, 209, 230, 252, 272, 309, 316, 335, 392, 408, 430, 439, 455, 457, 488, 522, 544, 558, 581, 619, 631, 648, 686, 698, 775, 779, 834, 853, 855, 876, 890, 906, 932, 938, 964, 972, 1032, 1039, 1040, 1047, 1081, 1098, 1104, 1132, 1149, 1166, 1179, 1200, 1212, 1235, 1252, 1260, 1270, 1281, 1294, 1313, 1315, 1329, 1330, 1350, 1360, 1376, 1391, 1402, 1410, 1421, 1431, 1436, 1494, 1500, 1506, 1512, 1524, 1528, 1632, 1647, 2980, 2984, 3038, 3051, 3058, 3062, 3070, 3110, 3115, 3119, 3128, 3138, 3188, 3193, 3216
Zero-point energy: 721 kJ/mol
Entropy at 298.15 K (vibrations below 60 cm^-1 counted as 60): 564.4 J/(mol K)
Rotational constants (GHz): 0.492, 0.276, 0.205